## Isomers of C14H19N3O4S2, calculated (gas phase, 298.15 K, ±1.4 kJ/mol)

isomer                                              enthalpy above the lowest of these (kJ/mol)
COC(=O)c1cncc2c1C[C@@H](S(=O)(=O)[C@H]1CCCN1)NCS2   4.7
COC(=O)c1cncc2c1C[C@@H](S(=O)(=O)[C@@H]1CCCN1)NCS2  0.0